# Enthalpies of isomers, calculated (gas phase, 298.15 K, machine-learned potential, ±0.3 kcal/mol)

## C16H20FNOS

isomer,ΔH relative to the lowest isomer listed (kcal/mol)
C#Cc1nc([C@H](C)[C@@H](C)[C@H](F)[C@H]2CS2)c(CO)cc1C,0.0
C#Cc1nc([C@H](C)[C@H](C)[C@@H](F)[C@@H]2CS2)c(CO)cc1C,0.3
C#Cc1nc([C@H](C)[C@H](C)[C@@H](F)[C@H]2CS2)c(CO)cc1C,1.1
C#Cc1nc([C@H](C)[C@H](C)[C@H](F)[C@H]2CS2)c(CO)cc1C,1.3

## C10H10FNO

isomer,ΔH relative to the lowest isomer listed (kcal/mol)
C=C(F)CO/C=C\c1ccncc1,0.0
C=C(F)CO/C=C/c1ccncc1,0.2

## C4H7FN2O

isomer,ΔH relative to the lowest isomer listed (kcal/mol)
NC(=O)[C@]1(N)C[C@H]1F,0.0
NN1C[C@H](F)CC1=O,3.3
N[C@H]1C(=O)N[C@@H]1CF,3.9
NC[C@H]1NC(=O)[C@H]1F,7.4
N[C@H]1CC(=O)N(F)C1,36.4